# Reaction enthalpies from bond strengths (calculated, isolated molecules, 298.15 K, bond dissociation enthalpies in kJ/mol, ±2 kJ/mol)

COCC=CCSC + chloromethane, CCl -> CCSC + COCC=CCl: ΔH 4.9 kJ/mol
  broken: C-C in COCC=CCSC 396.0, C-Cl in chloromethane, CCl 349.7
  formed: C-C in CCSC 342.5, C-Cl in COCC=CCl 398.3